## Conformers (computed, isolated molecules, atoms numbered as in the SMILES, hydrogens last, from a machine-learned potential, ±0.1 kcal/mol)

### CC(C)(C)/C=C\OCC1CCC1

conformer: shape | energy above the lowest (kcal/mol)
1: C1-C2-C5-C6 -179°; C5-C6-O7-C8 -171°; C6-O7-C8-C9 -172°; O7-C8-C9-C10 -51° | 0.00
2: C1-C2-C5-C6 -63°; C5-C6-O7-C8 -156°; C6-O7-C8-C9 -177°; O7-C8-C9-C10 -65° | 0.41
3: C1-C2-C5-C6 -121°; C5-C6-O7-C8 -153°; C6-O7-C8-C9 73°; O7-C8-C9-C10 168° | 1.25
4: C1-C2-C5-C6 140°; C5-C6-O7-C8 -163°; C6-O7-C8-C9 -176°; O7-C8-C9-C10 175° | 1.39
5: C1-C2-C5-C6 119°; C5-C6-O7-C8 -158°; C6-O7-C8-C9 178°; O7-C8-C9-C10 -170° | 1.41

### C#CC(=C)N1CC(S)(OC)C1

1: C2-C3-N5-C6 160°; C6-C7-S8-H17 -69°; C6-C7-O9-C10 -164° | 0.00
2: C2-C3-N5-C6 -160°; C6-C7-S8-H17 -165°; C6-C7-O9-C10 -66° | 0.03
3: C2-C3-N5-C6 45°; C6-C7-S8-H17 -41°; C6-C7-O9-C10 -63° | 1.11
4: C2-C3-N5-C6 45°; C6-C7-S8-H17 -56°; C6-C7-O9-C10 162° | 1.18
5: C2-C3-N5-C6 158°; C6-C7-S8-H17 -64°; C6-C7-O9-C10 165° | 2.55

### O=C(Nc1ccncn1)c1cnccn1

1: O1-C2-N3-C4 0°; C2-N3-C4-C5 -1°; O1-C2-C10-C11 0° | 0.00
2: O1-C2-N3-C4 0°; C2-N3-C4-C5 -180°; O1-C2-C10-C11 0°; hydrogen bond N3-H···N15 2.11 Å | 7.35

### Cc1ccc(C(=O)/C=C/[C@H](O)[N+](=O)[O-])cc1

1: C4-C5-C6-O7 6°; C5-C6-C8-C9 -171°; C8-C9-C10-O11 -5°; C9-C10-O11-H25 -88°; C9-C10-N12-O13 -75°; hydrogen bond O11-H···O14 2.05 Å | 0.00
2: C4-C5-C6-O7 -168°; C5-C6-C8-C9 -166°; C8-C9-C10-O11 -4°; C9-C10-O11-H25 -88°; C9-C10-N12-O13 -74°; hydrogen bond O11-H···O14 2.04 Å | 0.07
3: C4-C5-C6-O7 151°; C5-C6-C8-C9 -31°; C8-C9-C10-O11 -7°; C9-C10-O11-H25 -76°; C9-C10-N12-O13 99° | 0.80
4: C4-C5-C6-O7 169°; C5-C6-C8-C9 171°; C8-C9-C10-O11 -129°; C9-C10-O11-H25 -69°; C9-C10-N12-O13 -87° | 1.02
5: C4-C5-C6-O7 -152°; C5-C6-C8-C9 33°; C8-C9-C10-O11 -4°; C9-C10-O11-H25 -78°; C9-C10-N12-O13 101° | 1.03